Geometry (calculated, gas phase, Å, at the energy minimum)

20
C6H8F2O4
C 0.69 -0.95 0.43
C -1.12 2.97 -0.49
H -1.31 0.97 0.32
F 0.69 -4.51 1.24
H 0.57 -2.86 2.35
H -1.44 1.05 -1.44
O 0.47 -0.40 1.47
C 0.52 1.10 -0.71
H -2.17 3.18 -0.35
C 0.96 -2.41 0.25
O -0.72 3.62 -1.68
C 0.32 -3.21 1.36
H 0.60 -2.76 -0.71
O 0.76 -0.29 -0.76
H 0.24 3.56 -1.73
H -0.58 3.36 0.37
F -1.03 -3.17 1.22
H 2.04 -2.56 0.28
O 1.44 1.84 -0.86
C -0.92 1.46 -0.57
SMILES: O=C(CCO)OC(=O)CC(F)F

32
C18H14
H -3.26 -4.76 -0.00
H 0.63 -3.02 1.57
C 1.74 0.17 1.77
H -0.61 -1.29 -2.31
H 1.37 6.00 -0.31
C 1.07 2.20 0.47
C -2.68 -4.01 -0.51
H -1.68 -3.37 1.28
C -1.20 -2.04 -1.80
H 2.44 0.78 2.33
H -0.55 0.40 -0.71
H -0.85 4.90 -0.30
C 0.04 4.32 -0.09
C -0.06 2.97 0.19
C 1.62 -1.18 2.05
H 3.40 4.66 0.18
C 2.43 4.19 0.19
C -2.10 -2.82 -2.52
H 3.21 2.25 0.66
H -2.20 -2.67 -3.58
C 1.29 4.94 -0.09
C -2.84 -3.81 -1.88
C -1.04 -2.23 -0.42
H 2.23 -1.63 2.83
H -3.53 -4.42 -2.44
C 0.96 0.76 0.77
C 0.06 -0.04 0.07
H -1.04 2.50 0.22
C -1.79 -3.22 0.21
C 2.32 2.84 0.46
C -0.08 -1.40 0.35
C 0.71 -1.97 1.35
SMILES: c1ccc(-c2cccc(-c3ccccc3)c2)cc1

24
C7H13NO3
H -2.24 1.86 2.75
H -0.76 0.50 -2.77
H 1.06 -0.77 1.22
H -1.99 2.30 1.05
C -0.88 -0.52 -2.43
N -0.49 -0.62 -1.03
O -0.84 -0.23 2.23
C 1.24 0.09 0.57
O 3.59 0.02 0.11
H 1.61 -0.97 -1.24
H -0.89 2.93 2.27
C 2.69 0.50 0.74
C -0.63 0.87 1.79
H 2.86 1.29 1.49
H -0.49 -2.05 0.51
H 1.06 0.69 -1.45
C 0.90 -0.22 -0.87
H -0.28 -1.18 -3.08
C -1.50 2.07 1.99
H -0.08 -2.71 -1.09
C -0.70 -1.98 -0.55
O 0.45 1.18 1.03
H -1.92 -0.81 -2.53
H -1.75 -2.25 -0.70
SMILES: CC(=O)O[C@H](C=O)CN(C)C

18
C6H9NOS
S 0.88 0.58 -1.86
C -1.01 0.95 1.32
H -1.44 0.19 -1.44
C 0.04 -1.18 1.31
H -1.80 1.55 1.74
H -0.87 -0.50 -2.99
C -0.64 -0.37 -1.94
H 1.92 -1.37 0.39
C 1.07 -0.72 0.59
C -0.01 1.49 0.60
O 1.96 -0.31 -2.35
N -1.07 -0.41 1.58
H -0.47 -1.33 -1.46
H 0.03 -2.18 1.72
H -1.70 -0.71 2.30
H -0.00 2.56 0.43
C 1.06 0.64 -0.01
H 2.04 1.12 0.06
SMILES: C[S@](=O)C1C=CNC=C1

26
C7H14N2O3
C -0.51 0.76 -1.39
C -2.37 1.52 2.98
H 1.22 -1.58 0.92
H -2.58 1.17 -1.18
O -1.87 -0.26 1.13
H -3.26 0.90 3.03
H 2.83 -2.27 0.66
H -2.52 2.45 3.52
C 0.81 -1.27 -1.80
H -0.79 -0.97 -0.40
H 2.07 0.54 -0.12
H 2.77 0.45 -1.74
H 1.01 -0.76 -2.74
N -0.27 -0.55 -1.15
H 3.64 -0.24 -0.36
H -1.52 0.97 3.37
H -1.52 2.46 -0.63
C 2.66 -0.09 -0.80
C 1.86 -2.11 0.19
H 1.42 -3.08 -0.01
N 2.04 -1.38 -1.05
O -2.12 1.91 1.62
O 0.10 1.43 -2.21
H 0.46 -2.28 -2.00
C -1.88 0.90 0.78
C -1.67 1.39 -0.62
SMILES: COC(=O)CC(=O)NCN(C)C

19
C5H8BrNO4
C 0.19 1.24 -0.69
H -0.63 2.57 -3.59
C 0.15 -3.36 1.64
H -1.52 2.40 -1.34
H 0.38 -3.63 0.62
N -0.29 1.88 -2.93
H -0.19 0.55 2.40
Br 0.36 4.01 -1.05
C -0.19 -1.12 1.07
O -0.97 -1.44 0.22
O 0.46 -1.98 1.87
O 1.14 0.58 -1.01
H -0.91 -3.54 1.83
H 0.76 -3.91 2.34
O -0.39 1.21 0.51
H 1.28 0.39 1.42
C 0.20 0.30 1.42
H 0.66 1.61 -3.13
C -0.48 2.24 -1.60
SMILES: COC(=O)COC(=O)[C@H](N)Br